Calculated positions (bohr) and forces (hartree/bohr, ±0.00018), distorted molecules. Atoms in the order of the SMILES, hydrogens last

C/C=C\[C@@H](C=O)C(C)C

Energy above the relaxed shape: 0.0132 hartree

23
positions, forces
C 4.873 1.302 -2.725 -0.0010 0.0138 0.0340
C 4.284 1.301 0.112 0.0278 0.0092 -0.0037
C 2.253 0.349 1.281 0.0236 0.0036 0.0108
C 0.093 -0.981 0.095 -0.0127 0.0390 -0.0440
C 0.406 -3.705 0.260 0.0078 -0.0388 0.0367
O 0.648 -5.228 -1.420 -0.0021 0.0081 -0.0029
C -2.399 -0.070 1.244 -0.0092 -0.0143 0.0260
C -4.643 -1.453 0.105 0.0159 -0.0277 -0.0073
C -2.788 2.735 0.935 0.0278 -0.0038 -0.0020
H 5.047 3.249 -3.359 -0.0005 0.0013 -0.0022
H 6.680 0.414 -3.007 0.0059 -0.0059 -0.0037
H 3.435 0.377 -3.764 -0.0109 -0.0098 -0.0127
H 5.871 2.165 1.286 -0.0269 -0.0116 -0.0133
H 2.283 0.476 3.338 -0.0046 -0.0015 -0.0027
H 0.030 -0.506 -1.973 0.0006 -0.0032 0.0153
H 0.488 -4.375 2.320 -0.0015 0.0024 -0.0170
H -2.274 -0.506 3.350 -0.0042 0.0044 -0.0224
H -6.392 -0.897 0.907 -0.0161 0.0093 0.0091
H -4.729 -1.127 -1.931 0.0003 0.0008 0.0005
H -4.512 -3.532 0.376 0.0006 0.0115 -0.0022
H -2.851 3.289 -1.022 0.0017 0.0006 -0.0100
H -1.285 3.753 1.858 0.0072 0.0063 0.0001
H -4.468 3.338 1.779 -0.0295 0.0061 0.0138

Bond to hydrogen, length, relaxed length, force on H away from its neighbour:
C1–H10 2.055 2.060 0.0019
C1–H11 2.033 2.060 0.0083
C1–H12 2.001 2.053 0.0190
C2–H13 2.155 2.048 -0.0317
C3–H14 2.061 2.050 -0.0029
C4–H15 2.123 2.062 -0.0156
C5–H16 2.168 2.094 -0.0170
C7–H17 2.154 2.071 -0.0230
C8–H18 2.003 2.059 0.0203
C8–H19 2.064 2.062 -0.0004
C8–H20 2.101 2.060 -0.0116
C9–H21 2.035 2.062 0.0097
C9–H22 2.036 2.058 0.0085
C9–H23 1.974 2.058 0.0329

Cc1ccc([C@@H]2O[C@H]2Cc2ccccc2)cc1

Energy above the relaxed shape: 0.0107 hartree

33
positions, forces
C 9.806 3.880 1.852 -0.0004 0.0029 0.0001
C 7.300 2.622 1.389 0.0152 -0.0286 -0.0033
C 7.271 -0.053 0.915 -0.1142 0.0737 0.0017
C 4.814 -1.124 0.497 0.0333 -0.0023 0.0028
C 2.598 0.291 0.543 0.0060 0.0017 0.0009
C 0.108 -0.890 0.046 0.0004 -0.0013 -0.0002
O -0.049 -3.584 0.320 -0.0002 0.0001 0.0002
C -0.318 -2.534 -2.148 -0.0006 0.0000 -0.0003
C -2.857 -2.851 -3.418 0.0006 0.0000 0.0001
C -5.062 -2.022 -1.833 0.0000 -0.0001 -0.0001
C -5.908 -3.503 0.177 -0.0001 0.0002 0.0001
C -7.896 -2.689 1.689 0.0002 -0.0003 0.0000
C -9.071 -0.388 1.207 -0.0007 0.0004 0.0004
C -8.248 1.097 -0.797 0.0002 -0.0001 0.0000
C -6.253 0.280 -2.301 -0.0002 0.0004 0.0001
C 2.745 2.875 1.034 0.0003 0.0007 0.0002
C 5.068 4.025 1.442 0.0004 -0.0067 -0.0012
H 11.339 2.510 1.810 0.0000 0.0003 0.0000
H 10.188 5.311 0.420 0.0004 0.0002 0.0002
H 9.834 4.815 3.686 0.0004 0.0004 0.0003
H 8.843 -1.088 0.892 0.0607 -0.0400 -0.0009
H 4.706 -3.139 0.172 -0.0031 -0.0008 -0.0005
H -1.520 0.106 0.797 0.0002 0.0001 0.0000
H 1.305 -2.878 -3.358 0.0000 0.0000 0.0000
H -2.818 -1.778 -5.180 0.0000 0.0000 -0.0002
H -3.054 -4.841 -3.930 -0.0001 -0.0001 0.0001
H -4.983 -5.281 0.570 0.0001 -0.0001 0.0000
H -8.527 -3.854 3.244 -0.0001 0.0000 0.0001
H -10.621 0.240 2.382 0.0004 -0.0002 -0.0003
H -9.156 2.884 -1.189 0.0000 0.0000 -0.0001
H -5.615 1.444 -3.858 0.0001 0.0000 -0.0001
H 1.030 3.990 1.103 -0.0001 0.0000 0.0000
H 5.148 6.033 1.823 0.0010 -0.0004 0.0000

Bond to hydrogen, length, relaxed length, force on H away from its neighbour:
C1–H18 2.056 2.056 -0.0002
C1–H19 2.060 2.060 0.0001
C1–H20 2.059 2.059 0.0005
C3–H21 1.882 2.046 0.0727
C4–H22 2.044 2.044 0.0010
C6–H23 2.051 2.051 -0.0001
C8–H24 2.053 2.053 0.0000
C9–H25 2.063 2.063 0.0002
C9–H26 2.064 2.064 0.0001
C11–H27 2.042 2.042 0.0001
C12–H28 2.043 2.043 0.0001
C13–H29 2.044 2.044 -0.0005
C14–H30 2.042 2.042 0.0000
C15–H31 2.046 2.046 0.0001
C16–H32 2.047 2.047 0.0001
C17–H33 2.045 2.045 -0.0004

C=C[C@@H](CCl)OC(=O)CC(F)F

Energy above the relaxed shape: 0.0129 hartree

21
positions, forces
C -3.198 -1.813 4.222 -0.0007 0.0001 -0.0005
C -1.263 -0.253 3.845 -0.0002 0.0001 -0.0003
C -1.244 1.686 1.788 -0.0001 0.0003 -0.0002
C -0.774 4.298 2.841 -0.0006 0.0002 0.0004
Cl -0.960 6.644 0.438 0.0000 -0.0001 0.0001
O 0.819 1.173 0.079 0.0009 0.0001 -0.0005
C 0.286 -0.371 -1.858 -0.0025 -0.0041 -0.0006
O -1.744 -1.321 -2.234 0.0009 0.0008 0.0003
C 2.552 -0.691 -3.550 0.0185 0.0151 0.0151
C 2.655 -3.158 -4.799 -0.1022 -0.0225 -0.0544
F 4.368 -3.287 -6.625 0.0279 0.0017 -0.0044
F 2.904 -5.085 -3.209 0.0176 -0.0097 0.0185
H -4.846 -1.757 3.011 0.0005 0.0000 0.0003
H -3.173 -3.192 5.725 0.0000 -0.0002 0.0002
H 0.407 -0.344 5.026 0.0003 0.0000 0.0002
H -3.008 1.635 0.732 0.0001 -0.0001 0.0001
H -2.199 4.742 4.251 0.0003 -0.0001 -0.0004
H 1.095 4.422 3.682 0.0003 0.0000 0.0000
H 2.511 0.819 -4.951 0.0005 -0.0019 -0.0009
H 4.298 -0.532 -2.480 0.0005 0.0079 0.0045
H 0.694 -3.577 -5.840 0.0381 0.0123 0.0224

Bond to hydrogen, length, relaxed length, force on H away from its neighbour:
C1–H13 2.046 2.046 -0.0006
C1–H14 2.040 2.040 0.0003
C2–H15 2.047 2.047 0.0004
C3–H16 2.057 2.057 -0.0001
C4–H17 2.053 2.053 -0.0005
C4–H18 2.053 2.053 0.0003
C9–H19 2.060 2.060 -0.0008
C9–H20 2.054 2.054 0.0034
C10–H21 2.259 2.053 -0.0457

CC(=O)NC/N=C/c1ccncc1

Energy above the relaxed shape: 0.2178 hartree

24
positions, forces
C -1.789 -4.726 5.522 0.0674 0.1131 0.0956
C 0.256 -3.320 3.969 -0.0302 0.1233 0.1979
O 1.274 -1.255 4.896 -0.0356 -0.0629 -0.0460
N 0.967 -4.547 2.174 0.1407 0.0351 -0.1508
C 2.835 -3.286 0.108 -0.0728 0.0840 0.1218
N 1.319 -1.591 -1.430 -0.0010 -0.1173 -0.0124
C 1.628 0.604 -1.008 0.0264 0.1507 0.0544
C 0.197 2.666 -2.347 0.0061 -0.0434 0.0062
C -1.498 1.864 -4.175 0.0389 0.3663 0.0748
C -2.644 3.987 -5.582 -0.0421 -0.0888 -0.0199
N -2.404 6.280 -5.038 0.0357 0.1078 0.0652
C -0.887 7.098 -2.908 0.0240 -0.0810 -0.0280
C 0.628 5.165 -1.632 -0.0640 0.0426 -0.0504
H -0.876 -5.148 7.601 -0.0144 0.0235 -0.0448
H -3.354 -3.525 5.975 -0.0136 -0.0036 -0.0073
H -1.919 -6.479 5.119 -0.0330 -0.1190 -0.0487
H 0.122 -5.943 1.614 -0.0553 -0.0879 -0.0343
H 4.249 -2.334 1.377 -0.0094 -0.0092 -0.0200
H 3.346 -4.682 -0.900 0.0488 -0.1010 -0.0709
H 2.902 1.399 0.654 -0.0183 -0.0182 -0.0313
H -1.746 0.383 -4.727 -0.0463 -0.3099 -0.1010
H -4.221 3.729 -7.205 0.0438 -0.0072 0.0349
H -0.469 9.076 -2.582 -0.0125 -0.0012 -0.0040
H 1.903 5.660 -0.205 0.0167 0.0043 0.0192

Bond to hydrogen, length, relaxed length, force on H away from its neighbour:
C1–H14 2.310 2.053 -0.0503
C1–H15 2.024 2.056 0.0067
C1–H16 1.803 2.055 0.1289
N4–H17 1.725 1.897 0.1093
C5–H18 2.125 2.064 -0.0223
C5–H19 1.796 2.055 0.1322
C7–H20 2.240 2.066 -0.0401
C9–H21 1.600 2.040 0.3289
C10–H22 2.278 2.045 -0.0544
C12–H23 2.048 2.045 -0.0043
C13–H24 1.977 2.044 0.0257

C=CO[C@@H](/C=C/C(F)(F)F)C(C)=O

Energy above the relaxed shape: 0.1456 hartree

22
positions, forces
C 1.537 5.579 2.012 0.0439 0.0013 -0.1269
C 1.951 4.799 -0.515 0.0353 0.0456 0.0596
O 1.349 2.631 -1.524 -0.0456 -0.0432 0.0004
C -0.530 1.255 -0.039 0.1274 -0.1018 -0.0647
C -1.591 -0.735 -1.805 -0.0018 -0.0174 0.1675
C -2.737 -2.762 -0.962 -0.0324 -0.0759 0.0548
C -3.941 -4.871 -2.587 0.2573 0.0223 -0.0805
F -2.743 -7.218 -2.528 -0.0046 0.0077 0.0409
F -6.060 -5.101 -2.194 -0.2299 -0.0283 0.0384
F -3.408 -4.494 -5.134 -0.0198 0.0301 -0.0006
C 0.734 -0.143 2.165 -0.0051 -0.0292 0.0712
C 3.629 -0.996 2.000 -0.0968 0.0143 -0.0383
O -0.571 -0.724 4.076 0.0312 0.0207 -0.0580
H 2.276 7.371 2.362 0.0073 0.0235 0.0145
H 0.281 4.679 3.083 -0.0451 -0.0315 0.0488
H 3.306 5.677 -1.861 -0.0129 0.0062 0.0189
H -1.887 2.268 0.510 -0.1043 0.0930 0.0491
H -1.594 -0.551 -3.540 0.0114 0.0284 -0.1722
H -3.206 -3.443 1.150 0.0213 0.0295 -0.0445
H 3.636 -1.942 0.229 0.0132 -0.0138 -0.0140
H 4.136 -2.034 3.535 0.0108 -0.0297 0.0409
H 4.508 0.699 1.847 0.0391 0.0481 -0.0051

Bond to hydrogen, length, relaxed length, force on H away from its neighbour:
C1–H14 1.970 2.038 0.0267
C1–H15 1.880 2.038 0.0730
C2–H16 2.102 2.040 -0.0178
C4–H17 1.780 2.066 0.1476
C5–H18 1.745 2.046 0.1742
C6–H19 2.268 2.043 -0.0547
C12–H20 2.008 2.058 0.0189
C12–H21 1.921 2.051 0.0516
C12–H22 1.915 2.059 0.0609

Cc1ccc([SiH2]OCC(=O)O)cc1

Energy above the relaxed shape: 0.0099 hartree

25
positions, forces
C -3.792 5.251 -3.440 -0.0121 0.0007 0.0260
C -2.556 3.516 -1.533 0.0054 0.0290 -0.0278
C 0.037 3.650 -1.134 0.0213 0.0099 -0.0072
C 1.267 2.105 0.558 -0.0337 -0.0096 0.0135
C -0.201 0.384 2.014 0.0063 -0.0115 0.0005
Si 1.267 -1.826 4.356 0.0023 0.0096 -0.0029
O 1.573 -4.657 3.102 -0.0025 -0.0038 0.0185
C 1.810 -5.304 0.625 0.0056 0.0129 -0.0288
C 4.079 -4.076 -0.609 0.0212 0.0284 0.0063
O 5.336 -2.397 0.331 -0.0125 -0.0120 0.0003
O 4.573 -4.914 -2.934 -0.0190 -0.0199 -0.0025
C -2.798 0.195 1.572 -0.0121 0.0225 -0.0086
C -3.967 1.890 -0.186 -0.0102 -0.0487 0.0331
H -5.550 4.472 -4.136 -0.0032 -0.0033 -0.0003
H -2.613 5.610 -5.006 0.0155 0.0054 -0.0172
H -4.263 7.046 -2.513 0.0022 -0.0017 -0.0042
H 1.178 5.027 -2.171 -0.0064 -0.0041 0.0002
H 3.237 2.240 0.881 0.0157 0.0010 0.0005
H -0.446 -2.135 6.533 -0.0005 -0.0023 -0.0013
H 3.698 -0.814 5.295 -0.0022 -0.0016 -0.0017
H 0.192 -4.676 -0.543 0.0022 -0.0052 0.0046
H 2.087 -7.301 0.362 -0.0052 -0.0112 0.0038
H 5.927 -3.963 -3.640 0.0094 0.0084 0.0003
H -4.045 -1.095 2.626 0.0110 0.0051 -0.0040
H -5.992 1.741 -0.470 0.0014 0.0019 -0.0009

Bond to hydrogen, length, relaxed length, force on H away from its neighbour:
C1–H14 2.045 2.057 0.0041
C1–H15 1.993 2.056 0.0237
C1–H16 2.074 2.061 -0.0038
C3–H17 2.067 2.047 -0.0064
C4–H18 2.001 2.044 0.0156
Si6–H19 2.787 2.787 -0.0005
Si6–H20 2.796 2.780 -0.0031
C8–H21 2.092 2.069 -0.0058
C8–H22 2.033 2.058 0.0098
O11–H23 1.799 1.823 0.0114
C12–H24 2.081 2.048 -0.0118
C13–H25 2.050 2.045 -0.0014